Tautomers (calculated, isolated molecules, 298.15 K, ±0.013 to 0.03 eV):

tautomer A: tautomer B, ΔH (A to B) (eV), ΔG (A to B) (eV)
CSC(N)C(=O)NCC(C)C: CSC(N)=C(O)NCC(C)C, 0.854, 0.854
CSC(N)C(=O)NCC(C)C: CSC(=N)C(O)NCC(C)C, 0.901, 0.920
CSC(N)C(=O)NCC(C)C: CSC(N)C(O)=NCC(C)C, 0.611, 0.629
Sc1cc[nH]n1: Sc1ccn[nH]1, 0.002, 0.007
Sc1cc[nH]n1: S=c1cc[nH][nH]1, 0.540, 0.569
Sc1cc[nH]n1: SC1=NN=CC1, 0.772, 0.779
Sc1cc[nH]n1: S=C1CC=NN1, 0.364, 0.381
CC(C)(C)CC(C=O)Oc1ccccc1: CC(C)(C)CC(=CO)Oc1ccccc1, 0.144, 0.165